Torsional profiles, calculated (gas phase, the rest relaxed at each angle, atoms numbered as in the SMILES, hydrogens last, ±0.4 kJ/mol):

C=C(C)[N+](=O)[O-]

| C1-C2-N4-O5 angle (degrees) | energy (kJ/mol) |
| --- | --- |
| 0 | 0 |
| 30 | 3 |
| 60 | 12 |
| 90 | 17 |
| 120 | 12 |
| 150 | 3 |
| 180 | 0 |
| 210 | 3 |
| 240 | 12 |
| 270 | 17 |
| 300 | 12 |
| 330 | 3 |

2-hydroxypyridine (Oc1ccccn1)

| H8-O1-C2-C3 angle (degrees) | energy (kJ/mol) |
| --- | --- |
| 0 | 21 |
| 30 | 25 |
| 60 | 34 |
| 90 | 37 |
| 120 | 26 |
| 150 | 8 |
| 180 | 0 |
| 210 | 8 |
| 240 | 26 |
| 270 | 37 |
| 300 | 34 |
| 330 | 25 |

O=C1C[C@@H](c2ccco2)CO1

| C3-C4-C5-C6 angle (degrees) | energy (kJ/mol) |
| --- | --- |
| 0 | 2 |
| 30 | 4 |
| 60 | 6 |
| 90 | 4 |
| 120 | 4 |
| 150 | 7 |
| 180 | 8 |
| 210 | 2 |
| 240 | 0 |
| 270 | 5 |
| 300 | 10 |
| 330 | 4 |